Reaction energies, computed (isolated molecules, 298.15 K, from a machine-learned potential, ±0.03 eV):

| reaction | type | heat of reaction (eV) | ΔG (eV) |
| --- | --- | --- | --- |
| Brc1cocc1-c1ccccc1 + ClCl → Clc1ccc(-c2cocc2Br)cc1 + Cl | chlorination of the aromatic ring | -1.271 | -1.248 |
| Brc1cocc1-c1ccccc1 + O[N+](=O)[O-] → O=[N+]([O-])c1occ(-c2ccccc2)c1Br + O | nitration of the aromatic ring with nitric acid | -0.970 | -0.909 |
| Brc1cocc1-c1ccccc1 + Cl → Clc1cocc1-c1ccccc1 + Br | exchange of bromine for chlorine | 0.067 | 0.065 |
| Brc1cocc1-c1ccccc1 + ClCl → Clc1occ(-c2ccccc2)c1Br + Cl | chlorination of the aromatic ring | -1.134 | -1.115 |
| Brc1cocc1-c1ccccc1 + O[N+](=O)[O-] → O=[N+]([O-])c1ccc(-c2cocc2Br)cc1 + O | nitration of the aromatic ring with nitric acid | -1.318 | -1.252 |